Computed conformers (isolated molecules, atoms numbered as in the SMILES, hydrogens last, ±0.1 kcal/mol)

COc1ccc(C=C=CBr)cc1

{"conformer": "1", "shape": "C1-O2-C3-C4 -180°; C5-C6-C7-C8 1°", "energy_above_the_lowest_kcal_per_mol": 0.00}
{"conformer": "2", "shape": "C1-O2-C3-C4 0°; C5-C6-C7-C8 2°", "energy_above_the_lowest_kcal_per_mol": 0.12}

COc1ccc(C=C=CC(C)=O)cc1

{"conformer": "1", "shape": "C1-O2-C3-C4 0°; C5-C6-C7-C8 179°; C8-C9-C10-C11 0°", "energy_above_the_lowest_kcal_per_mol": 0.00}
{"conformer": "2", "shape": "C1-O2-C3-C4 0°; C5-C6-C7-C8 -178°; C8-C9-C10-C11 -1°", "energy_above_the_lowest_kcal_per_mol": 0.01}
{"conformer": "3", "shape": "C1-O2-C3-C4 -179°; C5-C6-C7-C8 -179°; C8-C9-C10-C11 -1°", "energy_above_the_lowest_kcal_per_mol": 0.13}
{"conformer": "4", "shape": "C1-O2-C3-C4 0°; C5-C6-C7-C8 -4°; C8-C9-C10-C11 -1°", "energy_above_the_lowest_kcal_per_mol": 0.14}

COc1ccc(C=C=CC(C)C)cc1

{"conformer": "1", "shape": "C1-O2-C3-C4 0°; C5-C6-C7-C8 -177°; C8-C9-C10-C11 122°", "energy_above_the_lowest_kcal_per_mol": 0.00}
{"conformer": "2", "shape": "C1-O2-C3-C4 179°; C5-C6-C7-C8 2°; C8-C9-C10-C11 -121°", "energy_above_the_lowest_kcal_per_mol": 0.06}
{"conformer": "3", "shape": "C1-O2-C3-C4 -179°; C5-C6-C7-C8 -177°; C8-C9-C10-C11 1°", "energy_above_the_lowest_kcal_per_mol": 0.17}
{"conformer": "4", "shape": "C1-O2-C3-C4 1°; C5-C6-C7-C8 1°; C8-C9-C10-C11 3°", "energy_above_the_lowest_kcal_per_mol": 0.24}
{"conformer": "5", "shape": "C1-O2-C3-C4 -1°; C5-C6-C7-C8 -3°; C8-C9-C10-C11 -122°", "energy_above_the_lowest_kcal_per_mol": 0.57}

COc1ccc(C=C=CCc2ccccc2)cc1

{"conformer": "1", "shape": "C1-O2-C3-C4 -1°; C5-C6-C7-C8 -177°; C8-C9-C10-C11 -109°; C9-C10-C11-C12 -101°", "energy_above_the_lowest_kcal_per_mol": 0.00}
{"conformer": "2", "shape": "C1-O2-C3-C4 -1°; C5-C6-C7-C8 3°; C8-C9-C10-C11 -108°; C9-C10-C11-C12 -102°", "energy_above_the_lowest_kcal_per_mol": 0.15}
{"conformer": "3", "shape": "C1-O2-C3-C4 -1°; C5-C6-C7-C8 5°; C8-C9-C10-C11 -106°; C9-C10-C11-C12 -103°", "energy_above_the_lowest_kcal_per_mol": 0.15}
{"conformer": "4", "shape": "C1-O2-C3-C4 0°; C5-C6-C7-C8 -179°; C8-C9-C10-C11 -122°; C9-C10-C11-C12 -105°", "energy_above_the_lowest_kcal_per_mol": 0.68}
{"conformer": "5", "shape": "C1-O2-C3-C4 0°; C5-C6-C7-C8 0°; C8-C9-C10-C11 121°; C9-C10-C11-C12 -75°", "energy_above_the_lowest_kcal_per_mol": 0.86}

COc1ccc(C=C=CCl)cc1

{"conformer": "1", "shape": "C1-O2-C3-C4 1°; C5-C6-C7-C8 178°", "energy_above_the_lowest_kcal_per_mol": 0.00}
{"conformer": "2", "shape": "C1-O2-C3-C4 -179°; C5-C6-C7-C8 176°", "energy_above_the_lowest_kcal_per_mol": 0.14}

COc1ccc(C=C=CN)cc1

{"conformer": "1", "shape": "C1-O2-C3-C4 -2°; C5-C6-C7-C8 178°; C8-C9-N10-H20 17°", "energy_above_the_lowest_kcal_per_mol": 0.00}
{"conformer": "2", "shape": "C1-O2-C3-C4 179°; C5-C6-C7-C8 -1°; C8-C9-N10-H20 17°", "energy_above_the_lowest_kcal_per_mol": 0.06}
{"conformer": "3", "shape": "C1-O2-C3-C4 -1°; C5-C6-C7-C8 -1°; C8-C9-N10-H20 17°", "energy_above_the_lowest_kcal_per_mol": 0.14}
{"conformer": "4", "shape": "C1-O2-C3-C4 179°; C5-C6-C7-C8 -178°; C8-C9-N10-H20 -143°", "energy_above_the_lowest_kcal_per_mol": 0.28}